Relaxed molecules: calculated positions (Å); atoms in no particular order

O1: at (0.497, -1.468, -1.809)
C2: at (0.793, 2.150, 1.360)
H3: at (-0.365, 0.345, 1.517)
H4: at (1.654, 0.394, -2.188)
C5: at (-1.928, -2.558, -0.830)
H6: at (-0.158, 2.019, 3.241)
N7: at (0.476, 3.320, -2.236)
C8: at (-1.049, -1.609, -0.046)
H9: at (-1.260, -3.534, 1.045)
H10: at (-1.708, -2.627, -1.884)
C11: at (0.029, -0.938, -0.814)
H12: at (-1.519, -1.070, 0.759)
C13: at (0.555, 0.382, -0.370)
H14: at (-2.970, -2.589, -0.551)
H15: at (0.872, 3.528, 2.961)
C16: at (0.278, 0.897, 0.845)
C17: at (1.479, 1.068, -1.351)
C18: at (0.488, 2.590, 2.589)
C19: at (-0.922, -3.112, 0.110)
H20: at (1.430, 2.750, 0.724)
H21: at (2.444, 1.287, -0.893)
H22: at (-0.034, -3.549, -0.321)
C23: at (0.919, 2.321, -1.858)

Bonds of each atom but hydrogen, with their lengths:
O1: C11 1.221
C2: C16 1.449, C18 1.341, H20 1.082
C5: C8 1.513, H10 1.079, H14 1.079, C19 1.484
N7: C23 1.156
C8: C5 1.513, C11 1.484, H12 1.077, C19 1.516
C11: O1 1.221, C8 1.484, C13 1.489
C13: C11 1.489, C16 1.348, C17 1.512
C16: C2 1.449, H3 1.082, C13 1.348
C17: H4 1.089, C13 1.512, H21 1.090, C23 1.463
C18: C2 1.341, H6 1.081, H15 1.080
C19: C5 1.484, C8 1.516, H9 1.080, H22 1.079
C23: N7 1.156, C17 1.463

Double bonds: O1=C11, C2=C18, C13=C16
Triple bond: N7#C23

SMILES: C=C/C=C(\CC#N)C(=O)C1CC1

Atoms in the order of the SMILES: C18, C2, C16, C13, C17, C23, N7, C11, O1, C8, C5, C19

---

H1: at (0.582, -0.365, -3.254)
H2: at (-2.378, -0.671, -0.255)
N3: at (-1.543, -0.188, 0.023)
H4: at (1.593, 0.550, 0.218)
P5: at (0.044, -1.893, -1.449)
C6: at (1.298, -2.791, -0.454)
N7: at (-1.636, 0.881, 0.835)
H8: at (1.545, -1.841, -3.343)
H9: at (2.116, -2.141, -0.144)
C10: at (-1.569, 3.172, 2.517)
C11: at (0.523, 0.459, 0.272)
H12: at (-2.042, 2.384, 3.095)
H13: at (-1.411, 4.048, 3.140)
C14: at (1.151, -1.083, -2.668)
C15: at (-0.274, -0.487, -0.348)
H16: at (1.698, -3.611, -1.051)
H17: at (-2.194, 3.426, 1.666)
H18: at (0.824, -3.213, 0.431)
S19: at (0.064, 2.655, 1.969)
C20: at (-0.374, 1.278, 0.989)
H21: at (1.983, -0.569, -2.185)

Bonds of each atom but hydrogen, with their lengths:
N3: H2 1.004, N7 1.346, C15 1.356
P5: C6 1.835, C14 1.835, C15 1.814
C6: P5 1.835, H9 1.090, H16 1.090, H18 1.089
N7: N3 1.346, C20 1.332
C10: H12 1.086, H13 1.086, H17 1.086, S19 1.798
C11: H4 1.075, C15 1.384, C20 1.410
C14: H1 1.088, P5 1.835, H8 1.089, H21 1.091
C15: N3 1.356, P5 1.814, C11 1.384
S19: C10 1.798, C20 1.746
C20: N7 1.332, C11 1.410, S19 1.746

Aromatic bonds: N3:N7, N3:C15, N7:C20, C11:C15, C11:C20

SMILES: CSc1cc(P(C)C)[nH]n1

Atoms in the order of the SMILES: C10, S19, C20, C11, C15, P5, C6, C14, N3, N7

---

H1: at (-0.756, -0.514, 1.700)
H2: at (0.430, -0.179, -2.413)
H3: at (-2.735, -0.926, 0.211)
H4: at (1.964, -1.325, -0.575)
H5: at (-0.423, -1.518, -0.601)
C6: at (-2.372, 0.083, 0.411)
O7: at (1.197, 1.290, -1.178)
O8: at (1.681, -1.002, 1.441)
C9: at (0.134, 0.368, -1.518)
H10: at (2.407, -0.445, 1.747)
O11: at (2.840, 1.321, 0.359)
C12: at (1.941, 0.755, -0.196)
H13: at (-0.550, 1.075, 1.005)
C14: at (1.442, -0.644, 0.111)
C15: at (-0.023, -0.549, -0.303)
H16: at (-2.971, 0.497, 1.220)
H17: at (-0.746, 0.966, -1.734)
H18: at (-2.561, 0.686, -0.477)
C19: at (-0.898, 0.061, 0.787)

Bonds of each atom but hydrogen, with their lengths:
C6: H3 1.091, H16 1.088, H18 1.090, C19 1.521
O7: C9 1.448, C12 1.343
O8: H10 0.965, C14 1.398
C9: H2 1.090, O7 1.448, C15 1.530, H17 1.086
O11: C12 1.199
C12: O7 1.343, O11 1.199, C14 1.517
C14: H4 1.099, O8 1.398, C12 1.517, C15 1.525
C15: H5 1.090, C9 1.530, C14 1.525, C19 1.525
C19: H1 1.088, C6 1.521, H13 1.094, C15 1.525

Double bond: O11=C12

SMILES: CC[C@H]1COC(=O)[C@H]1O

Atoms in the order of the SMILES: C6, C19, C15, C9, O7, C12, O11, C14, O8

---

Si1: at (-0.695, -1.538, 1.367)
H2: at (-1.595, -2.006, 3.623)
H3: at (0.594, 0.609, -0.051)
H4: at (-1.731, -0.291, 3.231)
C5: at (-0.943, 1.413, -1.385)
C6: at (-0.453, 0.492, -0.359)
C7: at (1.084, -1.267, 1.883)
H8: at (-0.240, -3.377, -0.220)
H9: at (-1.923, -3.392, 0.304)
H10: at (-2.865, -1.444, 2.531)
H11: at (1.771, -1.381, 1.043)
H12: at (-1.974, 1.255, -1.676)
H13: at (3.214, 2.668, -4.815)
H14: at (-0.659, -4.011, 1.373)
C15: at (1.193, 2.766, -1.683)
H16: at (1.234, -0.275, 2.310)
H17: at (-0.723, 2.995, -2.724)
C18: at (-0.896, -3.238, 0.639)
C19: at (2.001, 2.733, -2.903)
C20: at (-0.237, 2.393, -1.966)
H21: at (1.221, 3.780, -1.275)
C22: at (-1.825, -1.298, 2.825)
C23: at (2.643, 2.700, -3.922)
H24: at (1.371, -1.998, 2.640)
N25: at (-1.209, -0.401, 0.142)
H26: at (1.640, 2.114, -0.936)

Bonds of each atom but hydrogen, with their lengths:
Si1: C7 1.872, C18 1.860, C22 1.860, N25 1.749
C5: C6 1.463, H12 1.083, C20 1.340
C6: H3 1.098, C5 1.463, N25 1.273
C7: Si1 1.872, H11 1.091, H16 1.090, H24 1.091
C15: C19 1.464, C20 1.505, H21 1.093, H26 1.088
C18: Si1 1.860, H8 1.090, H9 1.091, H14 1.092
C19: C15 1.464, C23 1.205
C20: C5 1.340, C15 1.505, H17 1.083
C22: Si1 1.860, H2 1.091, H4 1.090, H10 1.091
C23: H13 1.060, C19 1.205
N25: Si1 1.749, C6 1.273

Double bonds: C5=C20, C6=N25
Triple bond: C19#C23

SMILES: C#CC/C=C\C=N\[Si](C)(C)C

Atoms in the order of the SMILES: C23, C19, C15, C20, C5, C6, N25, Si1, C22, C7, C18